# Vibrations (computed, gas phase, harmonic)

## C=C[C@@H](S/C=C/c1ccco1)N(C)C, C11H15NOS

Harmonic vibrations (cm^-1): 23, 32, 46, 98, 102, 126, 160, 197, 212, 226, 236, 256, 284, 301, 332, 383, 414, 442, 480, 560, 604, 619, 670, 741, 742, 763, 795, 830, 851, 874, 877, 899, 947, 955, 956, 975, 1024, 1031, 1044, 1074, 1104, 1122, 1135, 1185, 1187, 1198, 1216, 1236, 1273, 1293, 1314, 1317, 1334, 1377, 1424, 1438, 1442, 1472, 1490, 1502, 1512, 1524, 1526, 1592, 1670, 1683, 2983, 2989, 3040, 3079, 3089, 3121, 3144, 3155, 3160, 3176, 3181, 3252, 3257, 3268, 3293
Zero-point energy: 6.505 eV
Entropy at 298.15 K (vibrations below 60 cm^-1 counted as 60): 512.5 J/(mol K)
Rotational constants (GHz): 1.554, 0.247, 0.239

## C=C[C@@H](S/C=C\c1ccco1)N(C)C, C11H15NOS

Harmonic vibrations (cm^-1): 18, 43, 65, 95, 110, 128, 175, 204, 215, 235, 255, 263, 286, 304, 388, 420, 466, 478, 560, 586, 605, 623, 647, 693, 734, 750, 755, 810, 824, 861, 878, 900, 945, 955, 958, 979, 1028, 1040, 1043, 1072, 1114, 1121, 1139, 1170, 1187, 1198, 1218, 1228, 1246, 1279, 1314, 1331, 1382, 1386, 1421, 1439, 1442, 1472, 1491, 1506, 1510, 1526, 1532, 1607, 1643, 1683, 2973, 2986, 3049, 3081, 3090, 3126, 3140, 3155, 3172, 3173, 3192, 3252, 3260, 3277, 3291
Zero-point energy: 6.521 eV
Entropy at 298.15 K (vibrations below 60 cm^-1 counted as 60): 505.5 J/(mol K)
Rotational constants (GHz): 1.358, 0.289, 0.271

## CCc1ccccc1OC(=O)c1cccc2nsnc12, C15H12N2O2S

Harmonic vibrations (cm^-1): 15, 27, 46, 58, 81, 113, 127, 154, 192, 201, 228, 246, 279, 318, 354, 368, 436, 454, 476, 493, 509, 536, 559, 562, 584, 604, 626, 716, 749, 756, 759, 766, 772, 793, 836, 840, 850, 859, 878, 887, 935, 955, 959, 988, 995, 1001, 1021, 1049, 1061, 1074, 1093, 1139, 1158, 1172, 1191, 1208, 1253, 1275, 1292, 1311, 1317, 1346, 1354, 1368, 1383, 1413, 1444, 1489, 1494, 1503, 1510, 1524, 1531, 1582, 1633, 1646, 1658, 1783, 3039, 3053, 3099, 3118, 3122, 3174, 3191, 3197, 3204, 3209, 3216, 3220
Zero-point energy: 6.575 eV
Entropy at 298.15 K (vibrations below 60 cm^-1 counted as 60): 549.4 J/(mol K)
Rotational constants (GHz): 0.634, 0.203, 0.171

## C#CC[C@@H](C=O)Cc1ccc(C#N)cc1, C13H11NO

Harmonic vibrations (cm^-1): 26, 49, 57, 78, 110, 135, 145, 161, 233, 263, 276, 340, 374, 396, 409, 424, 499, 532, 548, 581, 647, 650, 655, 663, 698, 755, 798, 836, 856, 860, 879, 916, 977, 979, 993, 1034, 1042, 1057, 1118, 1136, 1192, 1201, 1219, 1227, 1240, 1291, 1311, 1320, 1349, 1372, 1398, 1419, 1446, 1475, 1493, 1549, 1612, 1661, 1781, 2174, 2281, 2906, 3018, 3047, 3063, 3105, 3106, 3178, 3187, 3209, 3211, 3460
Zero-point energy: 5.498 eV
Entropy at 298.15 K (vibrations below 60 cm^-1 counted as 60): 499.2 J/(mol K)
Rotational constants (GHz): 0.994, 0.364, 0.304

## CC(C)(C)c1ccc(NO)nc1, C9H14N2O

Harmonic vibrations (cm^-1): 53, 66, 126, 167, 210, 243, 265, 285, 292, 333, 346, 352, 369, 411, 444, 458, 490, 540, 583, 650, 671, 768, 801, 849, 863, 918, 945, 954, 956, 962, 991, 1034, 1048, 1055, 1062, 1147, 1154, 1237, 1247, 1289, 1308, 1318, 1337, 1396, 1400, 1402, 1420, 1431, 1462, 1488, 1490, 1494, 1510, 1513, 1524, 1537, 1626, 1654, 3028, 3029, 3033, 3104, 3105, 3110, 3111, 3113, 3114, 3181, 3198, 3230, 3530, 3826
Zero-point energy: 6.054 eV
Entropy at 298.15 K (vibrations below 60 cm^-1 counted as 60): 445.8 J/(mol K)
Rotational constants (GHz): 2.415, 0.480, 0.441